# Conformers (computed, isolated molecules, atoms numbered as in the SMILES, hydrogens last, machine-learned potential, ±0.004 eV)

## COc1nnc(Cl)c(C(F)F)c1N

conformer: shape, relative energy (eV)
- 1: C1-O2-C3-N4 0°; C6-C8-C9-F10 110°; C8-C12-N13-H18 -171°, 0.000
- 2: C1-O2-C3-N4 0°; C6-C8-C9-F10 68°; C8-C12-N13-H18 170°, 0.229

## NCCC[C@@H](Cl)Br

- 1: H8-N1-C2-C3 180°; N1-C2-C3-C4 67°; C2-C3-C4-C5 -68°; C3-C4-C5-Cl6 177°, 0.000
- 2: H8-N1-C2-C3 -170°; N1-C2-C3-C4 65°; C2-C3-C4-C5 -175°; C3-C4-C5-Cl6 174°, 0.032
- 3: H8-N1-C2-C3 -65°; N1-C2-C3-C4 -178°; C2-C3-C4-C5 178°; C3-C4-C5-Cl6 65°, 0.050
- 4: H8-N1-C2-C3 59°; N1-C2-C3-C4 180°; C2-C3-C4-C5 177°; C3-C4-C5-Cl6 64°, 0.054
- 5: H8-N1-C2-C3 59°; N1-C2-C3-C4 -179°; C2-C3-C4-C5 -178°; C3-C4-C5-Cl6 -60°, 0.058

## CCO[C@@]1(NO)C[C@@H]1S(C)(=O)=O

- 1: C1-C2-O3-C4 159°; C2-O3-C4-N5 75°; O3-C4-N5-O6 -61°; C4-N5-O6-H19 -89°; C7-C8-S9-C10 -5°; hydrogen bond O6-H···O12 1.92 Å, 0.000
- 2: C1-C2-O3-C4 161°; C2-O3-C4-N5 75°; O3-C4-N5-O6 -79°; C4-N5-O6-H19 129°; C7-C8-S9-C10 -152°; hydrogen bond N5-H···O11 2.16 Å, 0.020
- 3: C1-C2-O3-C4 -179°; C2-O3-C4-N5 65°; O3-C4-N5-O6 78°; C4-N5-O6-H19 -113°; C7-C8-S9-C10 -151°; hydrogen bond N5-H···O11 2.06 Å, 0.025
- 4: C1-C2-O3-C4 179°; C2-O3-C4-N5 64°; O3-C4-N5-O6 83°; C4-N5-O6-H19 -115°; C7-C8-S9-C10 76°; hydrogen bond N5-H···O11 2.05 Å, 0.030

## CCO[C@@]1(NO)C[C@H]1S(C)(=O)=O

- 1: C1-C2-O3-C4 -163°; C2-O3-C4-N5 -90°; O3-C4-N5-O6 68°; C4-N5-O6-H19 124°; C7-C8-S9-C10 132°, 0.000
- 2: C1-C2-O3-C4 178°; C2-O3-C4-N5 -76°; O3-C4-N5-O6 -79°; C4-N5-O6-H19 115°; C7-C8-S9-C10 132°, 0.013
- 3: C1-C2-O3-C4 -176°; C2-O3-C4-N5 -81°; O3-C4-N5-O6 -55°; C4-N5-O6-H19 -126°; C7-C8-S9-C10 132°, 0.024